Calculated tautomers (isolated molecules, 298.15 K, from a machine-learned potential, ±2 kJ/mol)

tautomer A	tautomer B	ΔH (A to B) (kJ/mol)	ΔG (A to B) (kJ/mol)
CC(O)=NC1CN=C(O)C1	CC(=O)NC1CNC(=O)C1	-101.8	-103.2
C=C(O)NC1CN=C(O)C1	CC(=O)NC1CNC(=O)C1	-149.2	-154.3
CC(O)=NC1CNC(=O)C1	CC(=O)NC1CNC(=O)C1	-52.9	-54.2
C=C(O)NC1C=C(O)NC1	CC(=O)NC1CNC(=O)C1	-208.3	-211.9
N#CCC(=CO)CCC1CC1	N#CCC(C=O)CCC1CC1	-28.9	-31.9
CC1=CC=CC(=O)C1Br	Cc1cccc(O)c1Br	-84.5	-81.7
CC1=C(Br)C(=O)C=CC1	Cc1cccc(O)c1Br	-77.7	-72.7
C=C1C=CCC(=O)C1Br	Cc1cccc(O)c1Br	-102.3	-100.4
C=C1CC=CC(=O)C1Br	Cc1cccc(O)c1Br	-105.1	-103.8
N#CCCC(C=C(O)O)=NO	N#CCCC(CC(=O)O)=NO	-56.8	-58.1
N#CCCC(=CC(=O)O)NO	N#CCCC(CC(=O)O)=NO	-32.7	-33.6
N#CCCC(CC(=O)O)N=O	N#CCCC(CC(=O)O)=NO	-75.4	-75.8
N#CCCC(C=C(O)O)N=O	N#CCCC(CC(=O)O)=NO	-167.4	-167.4
C=C(O)c1nc(C(=O)O)cs1	CC(=O)c1nc(C(=O)O)cs1	-41.5	-44.1
CC=C1C=CN=C(C(C)(C)C)N1	CCc1ccnc(C(C)(C)C)n1	-71.6	-71.1
CC=C1C=CNC(C(C)(C)C)=N1	CCc1ccnc(C(C)(C)C)n1	-76.4	-73.4
C=C(O)NC1=C2N=C(C(=O)OC)C=C2CC=C1	COC(=O)c1cc2cccc(NC(C)=O)c2[nH]1	-191.2	-194.6
COC(=O)c1cc2cccc(N=C(C)O)c2[nH]1	COC(=O)c1cc2cccc(NC(C)=O)c2[nH]1	-42.2	-43.5
COC(=O)C1C=C2CC=CC(=NC(C)=O)C2=N1	COC(=O)c1cc2cccc(NC(C)=O)c2[nH]1	-213.4	-211.2
C=C(O)N=C1C=CCC2=CC(=C(O)OC)N=C21	COC(=O)c1cc2cccc(NC(C)=O)c2[nH]1	-290.4	-292.7
OC=C1CCC(O)CC1	O=CC1CCC(O)CC1	-33.2	-33.7